## Enthalpies of isomers, computed (isolated molecules, 298.15 K)

### C5H11BrSi (±1.4 kJ/mol)

isomer: enthalpy above the lowest of these (kJ/mol)
- C=CCC[C@@H]([SiH3])Br: 5.2
- BrC[SiH2]C1CCC1: 5.6
- C=C[C@@H](Br)CC[SiH3]: 0.0

### C7H14BrN (±0.8 kJ/mol)

- NC[C@@H]1CCC[C@@H](Br)C1: 0.2
- NC[C@@H]1CCC[C@H](Br)C1: 0.0

### C8H12O2 (±1.9 kJ/mol)

- C=C(/C=C/COC)C(C)=O: 132.9
- C=C(/C=C/CC(C)=O)CO: 86.5
- C=C(/C=C/OC(C)=O)CC: 30.3
- C=C(/C=C/C(C)=O)COC: 117.9
- C=C(/C=C/CC)OC(C)=O: 35.7
- C=C(/C=C/CC)CC(=O)O: 0.0

### C4H7BrN2O (±0.8 kJ/mol)

- CC(=O)NC/N=C\Br: 0.0
- CC(=O)NC/N=C/Br: 7.4